**Reaction energies (calculated, isolated molecules, 298.15 K, ±0.4 to 1.1 kcal/mol)**

reaction,type,ΔH (kcal/mol),Gibbs energy of reaction (kcal/mol)
OCCC(=S)Br ⇌ O=CCC(=S)Br + [H][H] (hydrogen),loss of hydrogen from the alcohol,19.9,10.8
OCCC(=S)Br + C (methane) ⇌ CCCO (1-propanol) + S=CBr,exchange of groups with methane,8.6,6.5
O=[N+]([O-])c1ncnc(N=Nc2cccc3c2CCNC3)n1 + ClCl (chlorine) ⇌ O=[N+]([O-])c1ncnc(N=Nc2cccc3c2C(Cl)CNC3)n1 + Cl (hydrogen chloride),chlorination of a saturated carbon,-30.3,-29.6
O=[N+]([O-])c1ncnc(N=Nc2cccc3c2CCNC3)n1 + ClCl (chlorine) ⇌ O=[N+]([O-])c1ncnc(N=Nc2c(Cl)ccc3c2CCNC3)n1 + Cl (hydrogen chloride),chlorination of the aromatic ring,-23.9,-23.1
COC(=O)CC(=O)CC(C)C + O (water) ⇌ CC(C)CC(=O)CC(=O)O + CO (methanol),hydrolysis of the C(=O)-O bond,4.7,3.8
COC(=O)CC(=O)CC(C)C + CO (methanol) ⇌ COC(=O)CC(O)(CC(C)C)OC,addition of methanol to the carbonyl group,-8.4,5.5
CS(=O)C=C(c1ccc(C(F)(F)F)cc1)C1CC1 + [H][H] (hydrogen) ⇌ CCCC(=CS(C)=O)c1ccc(C(F)(F)F)cc1,opening of the three-membered ring with hydrogen,-36.4,-28.3
CS(=O)C=C(c1ccc(C(F)(F)F)cc1)C1CC1 + ClCl (chlorine) ⇌ CS(=O)C=C(c1ccc(C(F)(F)F)cc1)C1(Cl)CC1 + Cl (hydrogen chloride),chlorination of a saturated carbon,-28.8,-27.9
C=CCCC(=O)OC(C)=O + C (methane) ⇌ C=CCCC(=O)OC=O + CC (ethane),exchange of groups with methane,8.0,6.8
C=CCCC(=O)OC(C)=O + O (water) ⇌ CC(=O)OC(=O)CCCCO,addition of water to the C=C bond,-9.8,2.8
CC(C)c1cc(C=O)nc(O)n1 + C (methane) ⇌ CC (ethane) + CCc1cc(C=O)nc(O)n1,exchange of groups with methane,4.2,3.0
CC(C)c1cc(C=O)nc(O)n1 + O (water) ⇌ CC(C)c1cc(C(O)O)nc(O)n1,hydration of the carbonyl group,-7.4,4.0
CS(=O)C=CCl + O (water) ⇌ CS(=O)CC(O)Cl,addition of water to the C=C bond,-15.9,-3.8
CS(=O)C=CCl + Cl (hydrogen chloride) ⇌ CS(=O)C(Cl)CCl,addition of hydrogen chloride to the C=C bond,-13.9,-3.4
CSCCc1cccc([N+](=O)[O-])c1 + O[N+](=O)[O-] (nitric acid) ⇌ CSCCc1cccc([N+](=O)[O-])c1[N+](=O)[O-] + O (water),nitration of the aromatic ring with nitric acid,-19.7,-18.2
CSCCc1cccc([N+](=O)[O-])c1 + 3 [H][H] (hydrogen) ⇌ CSCCc1cccc(N)c1 + 2 O (water),reduction of the nitro group with hydrogen,-109.3,-106.2